Calculated positions (Å), a relaxed molecule. Atoms in the order of the SMILES, hydrogens last

# CN(C)C/C(O)=C\Cl

Bonds of each atom but hydrogen, with their lengths:
C1: N2 1.458, H9 1.088, H10 1.088, H11 1.099
N2: C1 1.458, C3 1.453, C4 1.458
C3: N2 1.453, H12 1.089, H13 1.097, H14 1.089
C4: N2 1.458, C5 1.504, H15 1.095, H16 1.093
C5: C4 1.504, O6 1.357, C7 1.334
O6: C5 1.357, H17 0.972
C7: C5 1.334, Cl8 1.728, H18 1.077
Cl8: C7 1.728

Double bond: C5=C7

18
CN(C)C/C(O)=C\Cl
C 0.782 -1.262 0.741
N -0.480 -0.580 0.478
C -1.533 -1.545 0.209
C -0.330 0.361 -0.626
C 0.414 1.571 -0.133
O 0.146 1.901 1.156
C 1.251 2.328 -0.844
Cl 1.593 2.007 -2.507
H 0.674 -1.900 1.616
H 1.563 -0.530 0.938
H 1.092 -1.881 -0.112
H -1.647 -2.204 1.068
H -1.314 -2.160 -0.673
H -2.475 -1.024 0.046
H 0.177 -0.077 -1.492
H -1.329 0.672 -0.943
H -0.317 1.124 1.513
H 1.734 3.200 -0.436